## Tautomers (computed, gas phase, 298.15 K, ±1.9 kJ/mol)

{"tautomer_a": "OCc1cc(F)nc(S)n1", "tautomer_b": "OCc1cc(F)[nH]c(=S)n1", "delta_h_a_to_b_kj_per_mol": 45.2, "delta_g_a_to_b_kj_per_mol": 46.1}
{"tautomer_a": "OCc1cc(F)nc(S)n1", "tautomer_b": "OCc1cc(F)nc(=S)[nH]1", "delta_h_a_to_b_kj_per_mol": 28.8, "delta_g_a_to_b_kj_per_mol": 29.0}